# Computed vibrations (isolated molecules, harmonic)

## O=C(OC1CC1)[C@@H]1CCC[C@@H]2NCNC[C@@H]2CC1, C14H24N2O2

Harmonic vibrations (cm^-1): 25, 48, 50, 69, 104, 133, 144, 172, 201, 205, 233, 249, 300, 312, 328, 359, 392, 414, 430, 442, 454, 469, 496, 524, 578, 618, 702, 750, 754, 772, 784, 820, 826, 840, 848, 857, 875, 880, 936, 938, 944, 971, 985, 995, 1013, 1018, 1039, 1053, 1056, 1073, 1077, 1098, 1109, 1123, 1134, 1143, 1156, 1166, 1174, 1182, 1193, 1197, 1212, 1229, 1246, 1257, 1260, 1268, 1294, 1310, 1325, 1340, 1347, 1351, 1355, 1382, 1388, 1393, 1396, 1400, 1402, 1410, 1420, 1430, 1462, 1480, 1481, 1488, 1491, 1493, 1498, 1504, 1513, 1516, 1518, 1799, 2969, 3008, 3010, 3015, 3020, 3024, 3030, 3041, 3055, 3061, 3062, 3070, 3077, 3080, 3089, 3095, 3096, 3154, 3158, 3202, 3244, 3256, 3499, 3512
Zero-point energy: 236.9 kcal/mol
Entropy at 298.15 K (vibrations below 60 cm^-1 counted as 60): 545.0 J/(mol K)
Rotational constants (GHz): 0.891, 0.194, 0.180

## O=C(OC1CC1)[C@@H]1CCC[C@H]2NCNC[C@H]2CC1, C14H24N2O2

Harmonic vibrations (cm^-1): 22, 42, 51, 68, 101, 114, 150, 166, 199, 204, 240, 254, 276, 311, 325, 363, 381, 401, 423, 432, 453, 471, 491, 545, 580, 645, 702, 737, 753, 757, 785, 816, 823, 835, 850, 878, 882, 899, 934, 946, 958, 971, 992, 995, 1021, 1025, 1051, 1052, 1059, 1073, 1081, 1104, 1108, 1123, 1134, 1143, 1157, 1159, 1170, 1180, 1195, 1198, 1210, 1235, 1240, 1248, 1266, 1280, 1283, 1304, 1317, 1335, 1343, 1348, 1354, 1360, 1374, 1376, 1390, 1399, 1409, 1410, 1420, 1429, 1462, 1468, 1485, 1494, 1497, 1500, 1504, 1507, 1513, 1514, 1518, 1797, 2928, 2952, 2997, 3025, 3026, 3031, 3035, 3039, 3055, 3056, 3067, 3073, 3078, 3089, 3091, 3097, 3100, 3153, 3158, 3204, 3244, 3256, 3498, 3523
Zero-point energy: 236.8 kcal/mol
Entropy at 298.15 K (vibrations below 60 cm^-1 counted as 60): 546.8 J/(mol K)
Rotational constants (GHz): 1.080, 0.177, 0.169

## FC(F)[P@@H]COc1ccccc1, C8H9F2OP

Harmonic vibrations (cm^-1): 32, 38, 56, 88, 153, 186, 240, 244, 346, 360, 419, 425, 513, 554, 580, 622, 697, 705, 737, 764, 784, 830, 843, 895, 901, 978, 987, 999, 1014, 1044, 1075, 1095, 1106, 1117, 1171, 1193, 1259, 1262, 1324, 1326, 1350, 1360, 1382, 1485, 1493, 1532, 1638, 1652, 2429, 3015, 3066, 3122, 3186, 3193, 3205, 3213, 3220
Zero-point energy: 97.9 kcal/mol
Entropy at 298.15 K (vibrations below 60 cm^-1 counted as 60): 451.8 J/(mol K)
Rotational constants (GHz): 2.055, 0.338, 0.323

## CS(=O)(=O)c1ccc(C#N)c(NCSC2CCCCCC2)c1, C16H22N2O2S2

Harmonic vibrations (cm^-1): 13, 21, 30, 39, 59, 66, 75, 115, 120, 147, 156, 171, 204, 211, 224, 255, 271, 275, 289, 305, 318, 330, 362, 388, 413, 419, 424, 466, 473, 479, 506, 511, 530, 546, 600, 608, 631, 651, 701, 724, 740, 759, 771, 777, 828, 833, 842, 878, 883, 890, 894, 919, 964, 973, 975, 979, 985, 1020, 1040, 1059, 1077, 1082, 1117, 1135, 1141, 1160, 1183, 1186, 1203, 1222, 1237, 1249, 1258, 1277, 1284, 1300, 1315, 1317, 1326, 1331, 1351, 1354, 1378, 1382, 1383, 1390, 1397, 1400, 1405, 1458, 1460, 1462, 1486, 1489, 1490, 1491, 1496, 1501, 1504, 1512, 1552, 1620, 1651, 2265, 3015, 3017, 3018, 3022, 3028, 3031, 3032, 3059, 3062, 3066, 3070, 3073, 3077, 3078, 3082, 3134, 3165, 3176, 3204, 3219, 3222, 3576
Zero-point energy: 228.5 kcal/mol
Entropy at 298.15 K (vibrations below 60 cm^-1 counted as 60): 649.3 J/(mol K)
Rotational constants (GHz): 0.441, 0.130, 0.121

## O=C(N[C@@H]1CCCN1)[C@@H]1CCNCO1, C9H17N3O2

Harmonic vibrations (cm^-1): 30, 48, 63, 78, 119, 142, 195, 243, 265, 316, 362, 404, 442, 460, 512, 533, 548, 582, 596, 628, 649, 791, 806, 820, 856, 872, 894, 906, 910, 936, 948, 963, 976, 1008, 1034, 1038, 1074, 1088, 1113, 1129, 1152, 1158, 1187, 1212, 1218, 1220, 1256, 1265, 1276, 1300, 1329, 1332, 1352, 1354, 1370, 1383, 1384, 1389, 1402, 1419, 1453, 1472, 1491, 1499, 1500, 1502, 1513, 1529, 1536, 1725, 3003, 3022, 3044, 3050, 3052, 3062, 3064, 3071, 3092, 3108, 3121, 3125, 3137, 3138, 3515, 3591, 3629
Zero-point energy: 172.1 kcal/mol
Entropy at 298.15 K (vibrations below 60 cm^-1 counted as 60): 475.7 J/(mol K)
Rotational constants (GHz): 1.598, 0.367, 0.335

## CC(C)(C)[C@@H]1C[C@@H]1/C=C/N, C9H17N

Harmonic vibrations (cm^-1): 41, 67, 140, 178, 204, 233, 254, 267, 288, 302, 338, 355, 376, 392, 398, 485, 569, 600, 671, 700, 810, 833, 847, 890, 943, 950, 958, 959, 973, 1014, 1044, 1057, 1065, 1079, 1109, 1151, 1163, 1228, 1233, 1242, 1258, 1321, 1333, 1367, 1396, 1398, 1407, 1418, 1433, 1485, 1490, 1494, 1502, 1510, 1511, 1528, 1654, 1734, 3021, 3024, 3034, 3095, 3097, 3101, 3103, 3107, 3115, 3124, 3129, 3138, 3145, 3177, 3230, 3557, 3662
Zero-point energy: 153.7 kcal/mol
Entropy at 298.15 K (vibrations below 60 cm^-1 counted as 60): 437.5 J/(mol K)
Rotational constants (GHz): 2.159, 0.794, 0.718